Reaction enthalpies from bond strengths (calculated, isolated molecules, 298.15 K, bond dissociation enthalpies in kcal/mol, from a machine-learned potential, ±0.6 kcal/mol)

COC(=O)c1ccccc1C(N)=O + chlorine (ClCl) → hydrogen chloride (Cl) + NC(=O)c1ccccc1C(=O)OCCl
Broken: H-C in COC(=O)c1ccccc1C(N)=O 99.8, Cl-Cl in chlorine (ClCl) 57.8
Formed: H-Cl in hydrogen chloride (Cl) 103.0, C-Cl in NC(=O)c1ccccc1C(=O)OCCl 82.4
ΔH = 157.6 - 185.4 = -27.8 kcal/mol

COC(=O)c1ccccc1N + ammonia (N) → Nc1ccccc1N + methyl formate (COC=O)
Broken: C-C in COC(=O)c1ccccc1N 111.5, N-H in ammonia (N) 107.2
Formed: C-N in Nc1ccccc1N 104.9, C-H in methyl formate (COC=O) 99.4
ΔH = 218.7 - 204.3 = 14.4 kcal/mol

COC(=O)c1ccccc1S + hydrogen ([H][H]) → methoxycarbonylbenzene (COC(=O)c1ccccc1) + hydrogen sulfide (S)
Broken: C-S in COC(=O)c1ccccc1S 87.8, H-H in hydrogen ([H][H]) 104.1
Formed: C-H in methoxycarbonylbenzene (COC(=O)c1ccccc1) 113.7, S-H in hydrogen sulfide (S) 90.9
ΔH = 191.9 - 204.6 = -12.7 kcal/mol

COc1ccccc1-c1ccccc1 + chloromethane (CCl) → methane (C) + COc1ccccc1-c1ccccc1Cl
Broken: H-C in COc1ccccc1-c1ccccc1 112.5, C-Cl in chloromethane (CCl) 83.6
Formed: H-C in methane (C) 104.7, C-Cl in COc1ccccc1-c1ccccc1Cl 96.5
ΔH = 196.1 - 201.2 = -5.1 kcal/mol